## Reaction enthalpies from bond strengths (calculated, isolated molecules, 298.15 K, bond dissociation enthalpies in kcal/mol, ±0.4 kcal/mol)

CC(=N)OCN + Cl → N=C(CCl)OCN + [H][H]: ΔH 17.9 kcal/mol
  broken: C-H in CC(=N)OCN 96.2, Cl-H in Cl 103.0
  formed: C-Cl in N=C(CCl)OCN 77.2, H-H in [H][H] 104.1